Acidities of NCCNS(=O)(=O)c1cccc(N)c1, computed (isolated molecules, 298.15 K, from a machine-learned potential, ±2 kJ/mol):

ion formed: atom, deprotonation enthalpy (kJ/mol)
NCC[N-]S(=O)(=O)c1cccc(N)c1: N, 1434
[NH-]c1cccc(S(=O)(=O)NCCN)c1: N, 1479